Calculated isomers (isolated molecules, 298.15 K)

C7H12N6O2S (±1.1 kJ/mol):

isomer: relative enthalpy (kJ/mol)
CS[C@](C#CNN)(c1nnc[nH]1)[C@H](O)NO: 0
CS[C@](C#CNN)(c1nnc[nH]1)[C@@H](O)NO: 0

C15H15NO2 (±1.2 kJ/mol):

C=CO[C@H](/C=C\c1ccc(N)cc1)c1ccco1: 4
C=CO[C@H](/C=C/c1ccc(N)cc1)c1ccco1: 0

C3H5BrClN (±0.7 kJ/mol):

ClC/C=N\CBr: 11
ClC/C=N/CBr: 0

C6H10N2O3S (±0.9 kJ/mol):

C[S@](=O)[C@H]1C(=O)NC(=O)[C@H]1CN: 13
C[S@](=O)[C@@H]1C(=O)NC(=O)[C@@H]1CN: 12
C[S@](=O)[C@H]1C(=O)NC(=O)[C@@H]1CN: 5
C[S@](=O)[C@@H]1C(=O)NC(=O)[C@H]1CN: 0

C6H11NO (±1.5 kJ/mol):

C=CCO[C@H](N)C=C: 92
C=CCOC/C=C\N: 92
C=C(O)/C=C/N(C)C: 54
C=C[C@H](CC)OC=N: 25
C=C[C@H](C)OC(C)=N: 0

C14H15BrS (±3 kJ/mol):

Br[C@H](CCCc1ccccc1)c1cccs1: 11
Br[C@H](CCc1cccs1)Cc1ccccc1: 0

C14H20 (±1 kJ/mol):

CC[C@H]1CCC[C@H](c2ccccc2)C1: 7
CC[C@H]1CCC[C@@H](c2ccccc2)C1: 0

C7H8BrNO2S (±2 kJ/mol):

O=[N+]([O-])[C@H](Br)CCc1cccs1: 304
CNS(=O)(=O)c1cccc(Br)c1: 69
Cc1cc(Br)nc(S(C)(=O)=O)c1: 68
O=S(=O)(NCBr)c1ccccc1: 60
CN(C)c1cc(Br)c(C(=O)O)s1: 40
Cc1oc(CBr)c(S)c1C(N)=O: 0